Enthalpies of homolysis, calculated (isolated molecules, 298.15 K, some bonds left out, machine-learned potential, ±0.5 kcal/mol)

**N#Cc1ccc(C2CCC2)cc1 ((4-cyanophenyl)cyclobutane)**

{"bond": "C-C", "radicals_formed": "[C]#N + [c]1ccc(C2CCC2)cc1", "enthalpy_of_homolysis_kcal_per_mol": 134.5}
{"bond": "C-H", "radicals_formed": "N#Cc1[c]cc(C2CCC2)cc1 + [H] (hydrogen atom)", "enthalpy_of_homolysis_kcal_per_mol": 114.2}
{"bond": "C-H", "radicals_formed": "N#Cc1c[c]c(C2CCC2)cc1 + [H] (hydrogen atom)", "enthalpy_of_homolysis_kcal_per_mol": 112.7}
{"bond": "C-C", "radicals_formed": "N#Cc1cc[c]cc1 + [CH]1CCC1", "enthalpy_of_homolysis_kcal_per_mol": 104.8}
{"bond": "C-H", "radicals_formed": "N#Cc1ccc(C2[CH]CC2)cc1 + [H] (hydrogen atom)", "enthalpy_of_homolysis_kcal_per_mol": 100.2}
{"bond": "C-H", "radicals_formed": "N#Cc1ccc(C2C[CH]C2)cc1 + [H] (hydrogen atom)", "enthalpy_of_homolysis_kcal_per_mol": 100.2}
{"bond": "C-H", "radicals_formed": "N#Cc1ccc([C]2CCC2)cc1 + [H] (hydrogen atom)", "enthalpy_of_homolysis_kcal_per_mol": 85.0}

**N#Cc1ccc(C2CCC2CCl)cc1**

{"bond": "C-C", "radicals_formed": "[C]#N + ClCC1CCC1c1cc[c]cc1", "enthalpy_of_homolysis_kcal_per_mol": 134.3}
{"bond": "C-H", "radicals_formed": "N#Cc1[c]cc(C2CCC2CCl)cc1 + [H] (hydrogen atom)", "enthalpy_of_homolysis_kcal_per_mol": 114.3}
{"bond": "C-H", "radicals_formed": "N#Cc1c[c]c(C2CCC2CCl)cc1 + [H] (hydrogen atom)", "enthalpy_of_homolysis_kcal_per_mol": 112.6}
{"bond": "C-C", "radicals_formed": "N#Cc1cc[c]cc1 + ClCC1[CH]CC1", "enthalpy_of_homolysis_kcal_per_mol": 105.3}
{"bond": "C-H", "radicals_formed": "N#Cc1ccc(C2C[CH]C2CCl)cc1 + [H] (hydrogen atom)", "enthalpy_of_homolysis_kcal_per_mol": 101.2}
{"bond": "C-H", "radicals_formed": "N#Cc1ccc(C2[CH]CC2CCl)cc1 + [H] (hydrogen atom)", "enthalpy_of_homolysis_kcal_per_mol": 100.5}
{"bond": "C-H", "radicals_formed": "N#Cc1ccc(C2CC[C]2CCl)cc1 + [H] (hydrogen atom)", "enthalpy_of_homolysis_kcal_per_mol": 97.5}
{"bond": "C-H", "radicals_formed": "N#Cc1ccc(C2CCC2[CH]Cl)cc1 + [H] (hydrogen atom)", "enthalpy_of_homolysis_kcal_per_mol": 96.2}
{"bond": "C-C", "radicals_formed": "N#Cc1ccc(C2[CH]CC2)cc1 + [CH2]Cl", "enthalpy_of_homolysis_kcal_per_mol": 90.5}
{"bond": "C-H", "radicals_formed": "N#Cc1ccc([C]2CCC2CCl)cc1 + [H] (hydrogen atom)", "enthalpy_of_homolysis_kcal_per_mol": 86.3}
{"bond": "C-Cl", "radicals_formed": "[CH2]C1CCC1c1ccc(C#N)cc1 + [Cl] (chlorine atom)", "enthalpy_of_homolysis_kcal_per_mol": 84.1}

**NC(=O)C1CCC1C=O**

{"bond": "N-H", "radicals_formed": "[NH]C(=O)C1CCC1C=O + [H] (hydrogen atom)", "enthalpy_of_homolysis_kcal_per_mol": 114.8}
{"bond": "C-H", "radicals_formed": "NC(=O)C1[CH]CC1C=O + [H] (hydrogen atom)", "enthalpy_of_homolysis_kcal_per_mol": 102.4}
{"bond": "C-N", "radicals_formed": "[NH2] (amino radical) + O=[C]C1CCC1C=O", "enthalpy_of_homolysis_kcal_per_mol": 101.2}
{"bond": "C-H", "radicals_formed": "NC(=O)C1C[CH]C1C=O + [H] (hydrogen atom)", "enthalpy_of_homolysis_kcal_per_mol": 101.2}
{"bond": "C-H", "radicals_formed": "NC(=O)[C]1CCC1C=O + [H] (hydrogen atom)", "enthalpy_of_homolysis_kcal_per_mol": 95.3}
{"bond": "C-C", "radicals_formed": "N[C]=O + O=CC1[CH]CC1", "enthalpy_of_homolysis_kcal_per_mol": 90.5}
{"bond": "C-H", "radicals_formed": "NC(=O)C1CCC1[C]=O + [H] (hydrogen atom)", "enthalpy_of_homolysis_kcal_per_mol": 89.9}
{"bond": "C-H", "radicals_formed": "NC(=O)C1CC[C]1C=O + [H] (hydrogen atom)", "enthalpy_of_homolysis_kcal_per_mol": 88.6}
{"bond": "C-C", "radicals_formed": "NC(=O)C1[CH]CC1 + [CH]=O (formyl radical)", "enthalpy_of_homolysis_kcal_per_mol": 87.1}

**NC(=O)C1CCC1N**

{"bond": "N-H", "radicals_formed": "[NH]C(=O)C1CCC1N + [H] (hydrogen atom)", "enthalpy_of_homolysis_kcal_per_mol": 114.3}
{"bond": "C-H", "radicals_formed": "NC(=O)C1C[CH]C1N + [H] (hydrogen atom)", "enthalpy_of_homolysis_kcal_per_mol": 102.3}
{"bond": "C-H", "radicals_formed": "NC(=O)C1[CH]CC1N + [H] (hydrogen atom)", "enthalpy_of_homolysis_kcal_per_mol": 102.2}
{"bond": "N-H", "radicals_formed": "[NH]C1CCC1C(N)=O + [H] (hydrogen atom)", "enthalpy_of_homolysis_kcal_per_mol": 100.8}
{"bond": "C-N", "radicals_formed": "[NH2] (amino radical) + NC1CCC1[C]=O", "enthalpy_of_homolysis_kcal_per_mol": 100.2}
{"bond": "C-H", "radicals_formed": "N[C]1CCC1C(N)=O + [H] (hydrogen atom)", "enthalpy_of_homolysis_kcal_per_mol": 94.5}
{"bond": "C-H", "radicals_formed": "NC(=O)[C]1CCC1N + [H] (hydrogen atom)", "enthalpy_of_homolysis_kcal_per_mol": 94.3}
{"bond": "C-N", "radicals_formed": "NC(=O)C1[CH]CC1 + [NH2] (amino radical)", "enthalpy_of_homolysis_kcal_per_mol": 91.5}
{"bond": "C-C", "radicals_formed": "N[C]=O + NC1[CH]CC1", "enthalpy_of_homolysis_kcal_per_mol": 91.3}

**NC(=O)C1CCC1c1cccs1**

{"bond": "C-H", "radicals_formed": "NC(=O)C1CCC1c1cc[c]s1 + [H] (hydrogen atom)", "enthalpy_of_homolysis_kcal_per_mol": 117.5}
{"bond": "C-H", "radicals_formed": "NC(=O)C1CCC1c1[c]ccs1 + [H] (hydrogen atom)", "enthalpy_of_homolysis_kcal_per_mol": 115.6}
{"bond": "C-H", "radicals_formed": "NC(=O)C1CCC1c1c[c]cs1 + [H] (hydrogen atom)", "enthalpy_of_homolysis_kcal_per_mol": 115.4}
{"bond": "N-H", "radicals_formed": "[NH]C(=O)C1CCC1c1cccs1 + [H] (hydrogen atom)", "enthalpy_of_homolysis_kcal_per_mol": 112.8}
{"bond": "C-C", "radicals_formed": "NC(=O)C1[CH]CC1 + [c]1cccs1", "enthalpy_of_homolysis_kcal_per_mol": 111.1}
{"bond": "C-H", "radicals_formed": "NC(=O)C1[CH]CC1c1cccs1 + [H] (hydrogen atom)", "enthalpy_of_homolysis_kcal_per_mol": 102.1}
{"bond": "C-H", "radicals_formed": "NC(=O)C1C[CH]C1c1cccs1 + [H] (hydrogen atom)", "enthalpy_of_homolysis_kcal_per_mol": 100.7}
{"bond": "C-N", "radicals_formed": "[NH2] (amino radical) + O=[C]C1CCC1c1cccs1", "enthalpy_of_homolysis_kcal_per_mol": 99.2}
{"bond": "C-H", "radicals_formed": "NC(=O)[C]1CCC1c1cccs1 + [H] (hydrogen atom)", "enthalpy_of_homolysis_kcal_per_mol": 94.1}
{"bond": "C-C", "radicals_formed": "N[C]=O + [CH]1CCC1c1cccs1", "enthalpy_of_homolysis_kcal_per_mol": 89.7}
{"bond": "C-H", "radicals_formed": "NC(=O)C1CC[C]1c1cccs1 + [H] (hydrogen atom)", "enthalpy_of_homolysis_kcal_per_mol": 85.2}

**NC1CCC1 (aminocyclobutane)**

{"bond": "C-H", "radicals_formed": "NC1[CH]CC1 + [H] (hydrogen atom)", "enthalpy_of_homolysis_kcal_per_mol": 100.8}
{"bond": "C-H", "radicals_formed": "NC1C[CH]C1 + [H] (hydrogen atom)", "enthalpy_of_homolysis_kcal_per_mol": 100.5}
{"bond": "N-H", "radicals_formed": "[NH]C1CCC1 + [H] (hydrogen atom)", "enthalpy_of_homolysis_kcal_per_mol": 99.8}
{"bond": "C-H", "radicals_formed": "N[C]1CCC1 + [H] (hydrogen atom)", "enthalpy_of_homolysis_kcal_per_mol": 93.0}
{"bond": "C-N", "radicals_formed": "[NH2] (amino radical) + [CH]1CCC1", "enthalpy_of_homolysis_kcal_per_mol": 88.5}

**NC1CCC1C(F)(F)F**

{"bond": "C-F", "radicals_formed": "NC1CCC1[C](F)F + [F] (fluorine atom)", "enthalpy_of_homolysis_kcal_per_mol": 127.4}
{"bond": "C-C", "radicals_formed": "NC1[CH]CC1 + F[C](F)F", "enthalpy_of_homolysis_kcal_per_mol": 103.5}
{"bond": "C-H", "radicals_formed": "NC1CC[C]1C(F)(F)F + [H] (hydrogen atom)", "enthalpy_of_homolysis_kcal_per_mol": 102.8}
{"bond": "C-H", "radicals_formed": "NC1C[CH]C1C(F)(F)F + [H] (hydrogen atom)", "enthalpy_of_homolysis_kcal_per_mol": 101.8}
{"bond": "C-H", "radicals_formed": "NC1[CH]CC1C(F)(F)F + [H] (hydrogen atom)", "enthalpy_of_homolysis_kcal_per_mol": 101.3}
{"bond": "N-H", "radicals_formed": "[NH]C1CCC1C(F)(F)F + [H] (hydrogen atom)", "enthalpy_of_homolysis_kcal_per_mol": 100.8}
{"bond": "C-H", "radicals_formed": "N[C]1CCC1C(F)(F)F + [H] (hydrogen atom)", "enthalpy_of_homolysis_kcal_per_mol": 92.9}
{"bond": "C-N", "radicals_formed": "[NH2] (amino radical) + FC(F)(F)C1[CH]CC1", "enthalpy_of_homolysis_kcal_per_mol": 89.6}

**NC1CCC1OC(F)(F)F**

{"bond": "C-F", "radicals_formed": "NC1CCC1O[C](F)F + [F] (fluorine atom)", "enthalpy_of_homolysis_kcal_per_mol": 128.4}
{"bond": "C-O", "radicals_formed": "NC1[CH]CC1 + [O]C(F)(F)F", "enthalpy_of_homolysis_kcal_per_mol": 103.5}
{"bond": "C-H", "radicals_formed": "NC1C[CH]C1OC(F)(F)F + [H] (hydrogen atom)", "enthalpy_of_homolysis_kcal_per_mol": 102.2}
{"bond": "C-H", "radicals_formed": "NC1[CH]CC1OC(F)(F)F + [H] (hydrogen atom)", "enthalpy_of_homolysis_kcal_per_mol": 101.2}
{"bond": "N-H", "radicals_formed": "[NH]C1CCC1OC(F)(F)F + [H] (hydrogen atom)", "enthalpy_of_homolysis_kcal_per_mol": 100.9}
{"bond": "C-H", "radicals_formed": "NC1CC[C]1OC(F)(F)F + [H] (hydrogen atom)", "enthalpy_of_homolysis_kcal_per_mol": 100.3}
{"bond": "C-H", "radicals_formed": "N[C]1CCC1OC(F)(F)F + [H] (hydrogen atom)", "enthalpy_of_homolysis_kcal_per_mol": 92.4}
{"bond": "C-N", "radicals_formed": "[NH2] (amino radical) + FC(F)(F)OC1[CH]CC1", "enthalpy_of_homolysis_kcal_per_mol": 90.2}